**Tautomers, computed (gas phase, 298.15 K, from a machine-learned potential, ±2 kJ/mol)**

tautomer A	tautomer B	ΔH (A to B) (kJ/mol)	ΔG (A to B) (kJ/mol)	B at equilibrium (%)
CP(C)CC(=O)C1CCCC1	CP(C)C=C(O)C1CCCC1	32	28	<1
CP(C)CC(=O)C1CCCC1	CP(C)CC(O)=C1CCCC1	39	39	<1
Cc1cnnnc1O	Cc1c[nH]nnc1=O	16	15	<1
Cc1cnnnc1O	Cc1cnn[nH]c1=O	-26	-26	>99
Cc1cnnnc1O	CC1C=NN=NC1=O	115	114	<1
CC(=O)NN1CCC([N+](=O)[O-])CC1	CC(O)=NN1CCC([N+](=O)[O-])CC1	22	25	<1
CC(=O)NN1CCC([N+](=O)[O-])CC1	CC(=O)NN1CCC(=[N+]([O-])O)CC1	51	51	<1
CC(=O)NN1CCC([N+](=O)[O-])CC1	C=C(O)NN1CCC([N+](=O)[O-])CC1	90	96	<1
CC(=O)NN1CCC([N+](=O)[O-])CC1	CC(O)=NN1CCC(=[N+]([O-])O)CC1	66	69	<1
CCCNC(=O)NCC#N	CCCNC(O)=NCC#N	63	64	<1
CCCNC(=O)NCC#N	CCCN=C(O)NCC#N	69	69	<1
Sc1ccc(S)nc1	S=c1ccc(S)c[nH]1	8	11	1
Sc1ccc(S)nc1	S=C1C=CC(=S)NC1	64	67	<1
Sc1ccc(S)nc1	S=C1C=CC(S)=NC1	96	98	<1
CSN1C(=O)CC(=O)NC1=O	CSn1c(O)nc(O)cc1=O	57	63	<1
CSN1C(=O)CC(=O)NC1=O	CSn1c(O)cc(O)nc1=O	61	66	<1
CSN1C(=O)CC(=O)NC1=O	CSn1c(O)cc(=O)[nH]c1=O	24	28	<1
CSN1C(=O)CC(=O)NC1=O	CSN1C(=O)CC(O)=NC1=O	57	57	<1
C#CC(CCC(=O)OC)COC	C#CC(CC=C(O)OC)COC	110	107	<1
NCNC[N+](=O)[O-]	NCNC=[N+]([O-])O	45	42	<1